Calculated electron affinities of radicals (isolated molecules, 298.15 K, ±2 kJ/mol)

radical: anion, electron affinity (kJ/mol)
[NH]C(=O)C1CCN(C=O)C1: [NH-]C(=O)C1CCN(C=O)C1, 322.4
NC(=O)[C]1CCN(C=O)C1: NC(=O)[C-]1CCN(C=O)C1, 176.8